# Calculated heats of reaction (isolated molecules, 298.15 K, ±3 kJ/mol)

| reaction | type | reaction enthalpy (kJ/mol) | ΔG (kJ/mol) |
| --- | --- | --- | --- |
| CCF + O=NCOC(F)(F)F -> O=NC(CF)OC(F)(F)F + methane, C | reverse of the exchange of groups with methane | -10.5 | -1.9 |
| O=NC(Cl)(CF)OC(F)(F)F + hydrogen chloride, Cl -> O=NC(CF)OC(F)(F)F + chlorine, ClCl | reverse of the chlorination of a saturated carbon | 100.2 | 95.3 |
| Clc1cnc[nH]1 + hydrogen chloride, Cl -> imidazole, c1c[nH]cn1 + chlorine, ClCl | reverse of the chlorination of the aromatic ring | 107.6 | 106.2 |
| Clc1ncc[nH]1 + hydrogen chloride, Cl -> imidazole, c1c[nH]cn1 + chlorine, ClCl | reverse of the chlorination of the aromatic ring | 114.3 | 112.6 |
| CCC(Cl)OC(=N)Cc1ccc(C)cc1 + hydrogen chloride, Cl -> CCCOC(=N)Cc1ccc(C)cc1 + chlorine, ClCl | reverse of the chlorination of a saturated carbon | 133.0 | 129.6 |
| CCCOC(=N)Cc1ccc(C)c([N+](=O)[O-])c1 + water, O -> CCCOC(=N)Cc1ccc(C)cc1 + nitric acid, O[N+](=O)[O-] | reverse of the nitration of the aromatic ring with nitric acid | 117.8 | 106.6 |
| CCc1ncc(O)nc1Cl + hydrogen chloride, Cl -> CCc1cnc(O)cn1 + chlorine, ClCl | reverse of the chlorination of the aromatic ring | 125.0 | 122.1 |
| CCc1cnc(O)c([N+](=O)[O-])n1 + water, O -> CCc1cnc(O)cn1 + nitric acid, O[N+](=O)[O-] | reverse of the nitration of the aromatic ring with nitric acid | 113.4 | 106.1 |
| O=Cc1ncc([N+](=O)[O-])nc1[N+](=O)[O-] + water, O -> O=Cc1cnc([N+](=O)[O-])cn1 + nitric acid, O[N+](=O)[O-] | reverse of the nitration of the aromatic ring with nitric acid | 75.0 | 69.3 |
| O=Cc1cnc([N+](=O)[O-])c(Cl)n1 + hydrogen chloride, Cl -> O=Cc1cnc([N+](=O)[O-])cn1 + chlorine, ClCl | reverse of the chlorination of the aromatic ring | 103.8 | 102.5 |
| CC(O)c1ccc(Cc2ccccc2)[nH]1 -> CC(=O)c1ccc(Cc2ccccc2)[nH]1 + hydrogen, [H][H] | reverse of the hydrogenation of the C=O bond | 31.5 | -6.6 |
| CN=C(C)c1ccc(Cc2ccccc2)[nH]1 + water, O -> CC(=O)c1ccc(Cc2ccccc2)[nH]1 + methylamine, CN | reverse of the imine formation with methylamine | -0.1 | -6.2 |
| acetaldehyde, CC=O + Cc1cscc1C=O -> CC(=O)c1cscc1C=O + methane, C | reverse of the exchange of groups with methane | -31.6 | -23.4 |
| CC(=O)c1csc([N+](=O)[O-])c1C=O + water, O -> CC(=O)c1cscc1C=O + nitric acid, O[N+](=O)[O-] | reverse of the nitration of the aromatic ring with nitric acid | 80.0 | 73.4 |
| COC(O)c1cc(N)no1 -> Nc1cc(C=O)on1 + methanol, CO | reverse of the addition of methanol to the carbonyl group | 42.6 | -9.4 |
| N#CC(O)c1cc(N)no1 -> Nc1cc(C=O)on1 + hydrogen cyanide, C#N | reverse of the addition of hydrogen cyanide to the carbonyl group | 40.9 | -4.0 |
| COCCO[SiH2]CC(C)O -> C=CC[SiH2]OCCOC + water, O | reverse of the addition of water to the C=C bond | 56.7 | 5.6 |
| COCCO[SiH2]CC1CC=CCC1 -> C=CC[SiH2]OCCOC + 1,3-butadiene, C=CC=C | reverse of the Diels-Alder reaction with 1,3-butadiene | 163.0 | 97.9 |
| methanol, CO + Cc1ccc(O)o1 -> OCc1ccc(O)o1 + methane, C | reverse of the exchange of groups with methane | -15.8 | -8.1 |
| OCc1cc(Cl)c(O)o1 + hydrogen chloride, Cl -> OCc1ccc(O)o1 + chlorine, ClCl | reverse of the chlorination of the aromatic ring | 109.7 | 106.5 |
| C=Cc1ccc2c(Cl)cc(Br)nc2c1 + hydrogen chloride, Cl -> C=Cc1ccc2ccc(Br)nc2c1 + chlorine, ClCl | reverse of the chlorination of the aromatic ring | 120.3 | 118.0 |
| BrCCc1ccc2ccc(Br)nc2c1 -> C=Cc1ccc2ccc(Br)nc2c1 + hydrogen bromide, Br | reverse of the addition of hydrogen bromide to the C=C bond | 61.0 | 16.3 |
| CC(c1cnc(S(C)=O)o1)C(C)(C)C + water, O -> CSc1ncc(C(C)C(C)(C)C)o1 + hydrogen peroxide, OO | reverse of the oxidation of the sulfur atom with hydrogen peroxide | 185.5 | 179.4 |
| ethane, CC + CSc1ncc(CC(C)(C)C)o1 -> CSc1ncc(C(C)C(C)(C)C)o1 + methane, C | reverse of the exchange of groups with methane | -7.9 | -2.6 |